**Conformers, calculated (isolated molecules, atoms numbered as in the SMILES, hydrogens last, ±0.1 kcal/mol)**

C=C[C@@H](S/C=C/Cl)C1CC1:

conformer: shape | relative energy (kcal/mol)
1: C1-C2-C3-S4 113°; C2-C3-S4-C5 -60°; C3-S4-C5-C6 -135°; C2-C3-C8-C9 86° | 0.00
2: C1-C2-C3-S4 -122°; C2-C3-S4-C5 63°; C3-S4-C5-C6 133°; C2-C3-C8-C9 152° | 0.28
3: C1-C2-C3-S4 -123°; C2-C3-S4-C5 -162°; C3-S4-C5-C6 -133°; C2-C3-C8-C9 81° | 1.17
4: C1-C2-C3-S4 115°; C2-C3-S4-C5 72°; C3-S4-C5-C6 -122°; C2-C3-C8-C9 89° | 1.88

C=C[C@@H](S/C=C\Cl)C1CCC1:

1: C1-C2-C3-S4 120°; C2-C3-S4-C5 -61°; C3-S4-C5-C6 -175°; C2-C3-C8-C9 171° | 0.00
2: C1-C2-C3-S4 -119°; C2-C3-S4-C5 61°; C3-S4-C5-C6 169°; C2-C3-C8-C9 69° | 0.45
3: C1-C2-C3-S4 117°; C2-C3-S4-C5 -65°; C3-S4-C5-C6 -178°; C2-C3-C8-C9 -68° | 1.42
4: C1-C2-C3-S4 -122°; C2-C3-S4-C5 51°; C3-S4-C5-C6 171°; C2-C3-C8-C9 -79° | 1.74
5: C1-C2-C3-S4 116°; C2-C3-S4-C5 66°; C3-S4-C5-C6 175°; C2-C3-C8-C9 172° | 1.91

C=C[C@@H](S/C=C/Cl)P(C)C:

1: C1-C2-C3-S4 117°; C2-C3-S4-C5 -66°; C3-S4-C5-C6 -136°; C2-C3-P8-C9 69° | 0.00
2: C1-C2-C3-S4 120°; C2-C3-S4-C5 -65°; C3-S4-C5-C6 134°; C2-C3-P8-C9 168° | 0.47
3: C1-C2-C3-S4 122°; C2-C3-S4-C5 61°; C3-S4-C5-C6 -135°; C2-C3-P8-C9 64° | 0.59
4: C1-C2-C3-S4 115°; C2-C3-S4-C5 -65°; C3-S4-C5-C6 -135°; C2-C3-P8-C9 -178° | 0.77
5: C1-C2-C3-S4 133°; C2-C3-S4-C5 -169°; C3-S4-C5-C6 135°; C2-C3-P8-C9 -41° | 1.27

C=C[C@@H](S/C=C/Cl)S(C)(=O)=O:

1: C1-C2-C3-S4 4°; C2-C3-S4-C5 -158°; C3-S4-C5-C6 130°; C2-C3-S8-C9 -65° | 0.00
2: C1-C2-C3-S4 123°; C2-C3-S4-C5 50°; C3-S4-C5-C6 -127°; C2-C3-S8-C9 179° | 0.55
3: C1-C2-C3-S4 142°; C2-C3-S4-C5 -162°; C3-S4-C5-C6 127°; C2-C3-S8-C9 -57° | 0.93
4: C1-C2-C3-S4 110°; C2-C3-S4-C5 -81°; C3-S4-C5-C6 111°; C2-C3-S8-C9 172° | 2.40

C=C[C@@H](S/C=C/Cl)[Si](C)(C)C:

1: C1-C2-C3-S4 122°; C2-C3-S4-C5 -64°; C3-S4-C5-C6 -139°; C2-C3-Si8-C9 58° | 0.00
2: C1-C2-C3-S4 126°; C2-C3-S4-C5 -59°; C3-S4-C5-C6 139°; C2-C3-Si8-C9 -55° | 0.35
3: C1-C2-C3-S4 124°; C2-C3-S4-C5 -63°; C3-S4-C5-C6 136°; C2-C3-Si8-C9 177° | 0.43
4: C1-C2-C3-S4 -19°; C2-C3-S4-C5 -68°; C3-S4-C5-C6 -137°; C2-C3-Si8-C9 166° | 0.65

C=C[C@@H](S/C=C\Cl)[Si](C)(C)C:

1: C1-C2-C3-S4 125°; C2-C3-S4-C5 -61°; C3-S4-C5-C6 -176°; C2-C3-Si8-C9 -62° | 0.00
2: C1-C2-C3-S4 127°; C2-C3-S4-C5 -50°; C3-S4-C5-C6 -52°; C2-C3-Si8-C9 -52° | 1.97
3: C1-C2-C3-S4 -115°; C2-C3-S4-C5 59°; C3-S4-C5-C6 170°; C2-C3-Si8-C9 -71° | 2.55
4: C1-C2-C3-S4 131°; C2-C3-S4-C5 -157°; C3-S4-C5-C6 -171°; C2-C3-Si8-C9 66° | 2.70
5: C1-C2-C3-S4 126°; C2-C3-S4-C5 66°; C3-S4-C5-C6 172°; C2-C3-Si8-C9 65° | 2.83